Calculated conformers (isolated molecules, atoms numbered as in the SMILES, hydrogens last, ±0.004 eV)

COCNCCc1ccccc1

conformer	shape	relative energy (eV)
1	C1-O2-C3-N4 -180°; O2-C3-N4-C5 61°; C3-N4-C5-C6 177°; N4-C5-C6-C7 62°; C5-C6-C7-C8 -101°	0.000
2	C1-O2-C3-N4 180°; O2-C3-N4-C5 -63°; C3-N4-C5-C6 -176°; N4-C5-C6-C7 178°; C5-C6-C7-C8 84°	0.033
3	C1-O2-C3-N4 179°; O2-C3-N4-C5 -62°; C3-N4-C5-C6 -180°; N4-C5-C6-C7 180°; C5-C6-C7-C8 -96°	0.034
4	C1-O2-C3-N4 -171°; O2-C3-N4-C5 56°; C3-N4-C5-C6 81°; N4-C5-C6-C7 -71°; C5-C6-C7-C8 119°	0.055
5	C1-O2-C3-N4 -178°; O2-C3-N4-C5 59°; C3-N4-C5-C6 75°; N4-C5-C6-C7 178°; C5-C6-C7-C8 -91°	0.060

C=CBCO

conformer	shape	relative energy (eV)
1	C1-C2-B3-C4 -179°; C2-B3-C4-O5 0°; B3-C4-O5-H12 180°	0.000
2	C1-C2-B3-C4 179°; C2-B3-C4-O5 177°; B3-C4-O5-H12 7°	0.054
3	C1-C2-B3-C4 180°; C2-B3-C4-O5 180°; B3-C4-O5-H12 -180°	0.057
4	C1-C2-B3-C4 1°; C2-B3-C4-O5 179°; B3-C4-O5-H12 0°	0.128
5	C1-C2-B3-C4 1°; C2-B3-C4-O5 179°; B3-C4-O5-H12 180°	0.136

O=CC[C@@H](O)[C@@H](O)c1ccncc1

conformer	shape	relative energy (eV)
1	O1-C2-C3-C4 -7°; C2-C3-C4-O5 57°; C3-C4-O5-H18 -59°; C3-C4-C6-O7 -64°; C4-C6-O7-H20 -49°; hydrogen bond O5-H···O1 2.04 Å; hydrogen bond O7-H···O5 2.20 Å	0.000
2	O1-C2-C3-C4 -8°; C2-C3-C4-O5 62°; C3-C4-O5-H18 -65°; C3-C4-C6-O7 -177°; C4-C6-O7-H20 38°; hydrogen bond O5-H···O1 2.11 Å; hydrogen bond O7-H···O5 2.13 Å	0.104
3	O1-C2-C3-C4 -5°; C2-C3-C4-O5 61°; C3-C4-O5-H18 -65°; C3-C4-C6-O7 54°; C4-C6-O7-H20 174°; hydrogen bond O5-H···O1 2.12 Å	0.113
4	O1-C2-C3-C4 10°; C2-C3-C4-O5 -58°; C3-C4-O5-H18 56°; C3-C4-C6-O7 52°; C4-C6-O7-H20 173°; hydrogen bond O5-H···O1 2.08 Å	0.149